# Computed bond lengths and angles (gas phase, atoms numbered as in the SMILES, hydrogens last)

## C[C@@H](CB(O)O)[C@@H]1CO[C@@H](Cl)C1

bond      length (Å)
C1-C2     1.525
C2-C3     1.531
C3-B4     1.572
B4-O5     1.367
B4-O6     1.369
C2-C7     1.526
C7-C8     1.537
C8-O9     1.440
O9-C10    1.374
C10-Cl11  1.833
C10-C12   1.512
C12-C7    1.531

angle        value (degrees)
C1-C2-C3     110.3
C1-C2-C7     110.8
C3-C2-C7     111.0
C2-C3-B4     115.4
C3-B4-O5     118.1
C3-B4-O6     118.4
O5-B4-O6     123.4
C2-C7-C8     113.5
C2-C7-C12    114.6
C8-C7-C12    102.2
C7-C8-O9     107.2
C8-O9-C10    109.0
O9-C10-Cl11  111.0
O9-C10-C12   106.2

## C[C@@H](CB(O)O)[C@@H]1CO[C@H](Cl)C1

bond      length (Å)
C1-C2     1.525
C2-C3     1.543
C3-B4     1.579
B4-O5     1.364
B4-O6     1.369
C2-C7     1.528
C7-C8     1.534
C8-O9     1.432
O9-C10    1.374
C10-Cl11  1.834
C10-C12   1.523
C12-C7    1.545

angle        value (degrees)
C1-C2-C3     110.7
C1-C2-C7     111.0
C3-C2-C7     111.8
C2-C3-B4     114.4
C3-B4-O5     118.9
C3-B4-O6     124.2
O5-B4-O6     116.9
C2-C7-C8     113.3
C2-C7-C12    114.0
C8-C7-C12    102.9
C7-C8-O9     105.7
C8-O9-C10    106.5
O9-C10-Cl11  110.6
O9-C10-C12   106.7

## C[C@@H](CB(O)O)[C@H]1CO[C@H](Cl)C1

bond      length (Å)
C1-C2     1.526
C2-C3     1.534
C3-B4     1.580
B4-O5     1.370
B4-O6     1.361
C2-C7     1.527
C7-C8     1.536
C8-O9     1.441
O9-C10    1.374
C10-Cl11  1.832
C10-C12   1.512
C12-C7    1.531

angle        value (degrees)
C1-C2-C3     111.4
C1-C2-C7     111.1
C3-C2-C7     112.1
C2-C3-B4     119.0
C3-B4-O5     121.5
C3-B4-O6     121.8
O5-B4-O6     116.7
C2-C7-C8     113.2
C2-C7-C12    114.4
C8-C7-C12    102.1
C7-C8-O9     107.2
C8-O9-C10    109.0
O9-C10-Cl11  111.1
O9-C10-C12   106.1

## C[C@@H](CB(O)O)OCC(=O)Nc1nc[nH]c1CCO

bond     length (Å)
C1-C2    1.520
C2-C3    1.520
C3-B4    1.588
B4-O5    1.368
B4-O6    1.357
C2-O7    1.431
O7-C8    1.393
C8-C9    1.522
C9=O10   1.216
C9-N11   1.359
N11-C12  1.404
C12:N13  1.370
N13:C14  1.314
C14:N15  1.353
N15:C16  1.378
C16-C17  1.488
C17-C18  1.515
C18-O19  1.432
C16:C12  1.369

angle        value (degrees)
C1-C2-C3     111.6
C1-C2-O7     112.5
C3-C2-O7     104.1
C2-C3-B4     114.8
C3-B4-O5     116.9
C3-B4-O6     125.2
O5-B4-O6     117.9
C2-O7-C8     117.9
O7-C8-C9     106.4
C8-C9-O10    121.4
C8-C9-N11    114.1
O10-C9-N11   124.4
C9-N11-C12   124.5
N11-C12-N13  118.5

## C[C@@H](CB(O)O)c1c[nH]c(C(=O)CO)c1Cl

bond      length (Å)
C1-C2     1.529
C2-C3     1.536
C3-B4     1.575
B4-O5     1.368
B4-O6     1.362
C2-C7     1.501
C7:C8     1.384
C8:N9     1.354
N9:C10    1.368
C10-C11   1.452
C11=O12   1.225
C11-C13   1.511
C13-O14   1.398
C10:C15   1.390
C15-Cl16  1.716
C15:C7    1.415

angle       value (degrees)
C1-C2-C3    111.3
C1-C2-C7    111.7
C3-C2-C7    112.3
C2-C3-B4    114.5
C3-B4-O5    123.4
C3-B4-O6    119.3
O5-B4-O6    117.3
C2-C7-C8    125.2
C2-C7-C15   129.6
C8-C7-C15   105.1
C7-C8-N9    109.4
C8-N9-C10   110.1
N9-C10-C11  118.3
N9-C10-C15  106.2

## C[C@@H](CB(O)O)c1cccc(F)c1OC(=O)c1ccccc1

bond     length (Å)
C1-C2    1.529
C2-C3    1.544
C3-B4    1.592
B4-O5    1.370
B4-O6    1.351
C2-C7    1.514
C7:C8    1.397
C8:C9    1.389
C9:C10   1.390
C10:C11  1.379
C11-F12  1.339
C11:C13  1.388
C13-O14  1.392
O14-C15  1.355
C15=O16  1.206
C15-C17  1.479
C17:C18  1.395
C18:C19  1.389
C19:C20  1.391
C20:C21  1.392
C21:C22  1.387
C13:C7   1.392
C22:C17  1.395

angle        value (degrees)
C1-C2-C3     111.9
C1-C2-C7     112.7
C3-C2-C7     111.9
C2-C3-B4     112.4
C3-B4-O5     121.0
C3-B4-O6     123.8
O5-B4-O6     115.2
C2-C7-C8     120.0
C2-C7-C13    123.0
C8-C7-C13    117.0
C7-C8-C9     121.9
C8-C9-C10    120.4
C9-C10-C11   118.0
C10-C11-F12  120.0